# Calculated bond strengths (gas phase, 298.15 K, from a machine-learned potential, ±2 kJ/mol)

## C=C(C)C(=O)O

| bond | radicals formed | bond dissociation enthalpy (kJ/mol) |
| --- | --- | --- |
| C-C | C=[C]C(=O)O + [CH3] | 434.9 |
| C-C | C=[C]C + O=[C]O | 426.6 |
| C-O | C=C(C)[C]=O + [OH] | 453.6 |
| C-H | [CH]=C(C)C(=O)O + [H] | 469.0 |
| C-H | [CH2]C(=C)C(=O)O + [H] | 373.6 |
| O-H | C=C(C)C([O])=O + [H] | 457.0 |

## COC(=O)N(CCO)CNc1c(OC)cnc2ncoc12

| bond | radicals formed | bond dissociation enthalpy (kJ/mol) |
| --- | --- | --- |
| C-O | [CH3] + COc1cnc2ncoc2c1NCN(CCO)C([O])=O | 363.2 |
| C-O | C[O] + COc1cnc2ncoc2c1NCN([C]=O)CCO | 415.2 |
| C-N | CO[C]=O + COc1cnc2ncoc2c1NC[N]CCO | 416.5 |
| C-N | COC(=O)[N]CNc1c(OC)cnc2ncoc12 + [CH2]CO | 398.4 |
| C-C | [CH2]N(CNc1c(OC)cnc2ncoc12)C(=O)OC + [CH2]O | 339.2 |
| C-O | [CH2]CN(CNc1c(OC)cnc2ncoc12)C(=O)OC + [OH] | 400.5 |
| C-N | COC(=O)[N]CCO + [CH2]Nc1c(OC)cnc2ncoc12 | 356.5 |
| C-N | [CH2]N(CCO)C(=O)OC + COc1cnc2ncoc2c1[NH] | 302.2 |
| C-N | COC(=O)N(C[NH])CCO + COc1[c]c2ocnc2nc1 | 435.0 |
| C-O | COC(=O)N(CCO)CNc1[c]cnc2ncoc12 + C[O] | 424.8 |
| C-O | COC(=O)N(CCO)CNc1c([O])cnc2ncoc12 + [CH3] | 235.1 |
| C-H | [CH2]OC(=O)N(CCO)CNc1c(OC)cnc2ncoc12 + [H] | 415.2 |
| C-H | COC(=O)N([CH]CO)CNc1c(OC)cnc2ncoc12 + [H] | 413.4 |
| C-H | COC(=O)N(C[CH]O)CNc1c(OC)cnc2ncoc12 + [H] | 396.5 |
| O-H | COC(=O)N(CC[O])CNc1c(OC)cnc2ncoc12 + [H] | 441.6 |
| C-H | COC(=O)N([CH]Nc1c(OC)cnc2ncoc12)CCO + [H] | 391.1 |
| N-H | COC(=O)N(CCO)C[N]c1c(OC)cnc2ncoc12 + [H] | 396.9 |
| C-H | [CH2]Oc1cnc2ncoc2c1NCN(CCO)C(=O)OC + [H] | 409.4 |
| C-H | COC(=O)N(CCO)CNc1c(OC)[c]nc2ncoc12 + [H] | 446.8 |
| C-H | COC(=O)N(CCO)CNc1c(OC)cnc2n[c]oc12 + [H] | 491.5 |

## NCCOc1ncn[nH]1

| bond | radicals formed | bond dissociation enthalpy (kJ/mol) |
| --- | --- | --- |
| C-N | [NH2] + [CH2]COc1ncn[nH]1 | 363.8 |
| C-C | [CH2]N + [CH2]Oc1ncn[nH]1 | 349.2 |
| C-O | [CH2]CN + [O]c1ncn[nH]1 | 279.8 |
| C-O | NCC[O] + [c]1ncn[nH]1 | 465.8 |
| N-H | [NH]CCOc1ncn[nH]1 + [H] | 421.0 |
| C-H | N[CH]COc1ncn[nH]1 + [H] | 368.3 |
| C-H | NC[CH]Oc1ncn[nH]1 + [H] | 412.4 |
| C-H | NCCOc1n[c]n[nH]1 + [H] | 495.2 |
| N-H | NCCOC1=NC=N[N]1 + [H] | 414.0 |

## OCC1NCCCS1

| bond | radicals formed | bond dissociation enthalpy (kJ/mol) |
| --- | --- | --- |
| C-O | [OH] + [CH2]C1NCCCS1 | 401.0 |
| C-C | [CH2]O + [CH]1NCCCS1 | 335.6 |
| O-H | [O]CC1NCCCS1 + [H] | 446.8 |
| C-H | O[CH]C1NCCCS1 + [H] | 399.6 |
| C-H | OC[C]1NCCCS1 + [H] | 381.3 |
| N-H | OCC1[N]CCCS1 + [H] | 399.5 |
| C-H | OCC1N[CH]CCS1 + [H] | 398.2 |
| C-H | OCC1NC[CH]CS1 + [H] | 414.3 |
| C-H | OCC1NCC[CH]S1 + [H] | 391.2 |

## CNc1cncs1

| bond | radicals formed | bond dissociation enthalpy (kJ/mol) |
| --- | --- | --- |
| C-N | [CH3] + [NH]c1cncs1 | 271.4 |
| C-N | C[NH] + [c]1cncs1 | 429.8 |
| C-H | [CH2]Nc1cncs1 + [H] | 386.1 |
| N-H | C[N]c1cncs1 + [H] | 332.2 |
| C-H | CNc1[c]ncs1 + [H] | 479.9 |
| C-H | CNc1cn[c]s1 + [H] | 462.4 |

## CCc1cc(F)cc(CC)c1

| bond | radicals formed | bond dissociation enthalpy (kJ/mol) |
| --- | --- | --- |
| C-C | [CH3] + [CH2]c1cc(F)cc(CC)c1 | 324.9 |
| C-C | [CH2]C + CCc1c[c]cc(F)c1 | 428.7 |
| C-F | CCc1c[c]cc(CC)c1 + [F] | 529.6 |
| C-H | [CH2]Cc1cc(F)cc(CC)c1 + [H] | 425.9 |
| C-H | C[CH]c1cc(F)cc(CC)c1 + [H] | 365.3 |
| C-H | CCc1[c]c(F)cc(CC)c1 + [H] | 482.4 |
| C-H | CCc1[c]c(CC)cc(F)c1 + [H] | 474.4 |